Conformers (computed, gas phase, atoms numbered as in the SMILES, hydrogens last, machine-learned potential, ±0.4 kJ/mol):

C=C(/C=C\Oc1ccccc1)C1CCC1

| conformer | shape | ΔE (kJ/mol) |
| --- | --- | --- |
| 1 | C1-C2-C3-C4 -168°; C3-C4-O5-C6 -147°; C4-O5-C6-C7 -156°; C1-C2-C12-C13 -115° | 0.00 |
| 2 | C1-C2-C3-C4 171°; C3-C4-O5-C6 -148°; C4-O5-C6-C7 -153°; C1-C2-C12-C13 3° | 2.54 |
| 3 | C1-C2-C3-C4 2°; C3-C4-O5-C6 160°; C4-O5-C6-C7 149°; C1-C2-C12-C13 12° | 7.43 |

C=C(/C=C/Oc1ccccc1)[C@@H]1CO1

| conformer | shape | ΔE (kJ/mol) |
| --- | --- | --- |
| 1 | C1-C2-C3-C4 -174°; C3-C4-O5-C6 155°; C4-O5-C6-C7 153°; C1-C2-C12-C13 79° | 0.00 |
| 2 | C1-C2-C3-C4 177°; C3-C4-O5-C6 154°; C4-O5-C6-C7 -26°; C1-C2-C12-C13 -45° | 1.11 |
| 3 | C1-C2-C3-C4 -174°; C3-C4-O5-C6 -3°; C4-O5-C6-C7 -85°; C1-C2-C12-C13 78° | 2.58 |
| 4 | C1-C2-C3-C4 -174°; C3-C4-O5-C6 3°; C4-O5-C6-C7 81°; C1-C2-C12-C13 78° | 2.67 |
| 5 | C1-C2-C3-C4 174°; C3-C4-O5-C6 -158°; C4-O5-C6-C7 30°; C1-C2-C12-C13 -44° | 3.84 |